Calculated reaction thermochemistry (isolated molecules, 298.15 K, machine-learned potential, ±0.6 kcal/mol):

reaction: type; reaction enthalpy (kcal/mol)
- C=C=CCC#N + O = C=C=CCC(N)=O: addition of water to the C≡N bond; -17.9
- N#CCC(=O)NCCO + ClCl = N#CCC(=O)NCC(O)Cl + Cl: chlorination of a saturated carbon; -34.8